Calculated reaction thermochemistry (gas phase, 298.15 K, ±3 kJ/mol):

reaction: ΔH (kJ/mol) | Gibbs energy of reaction (kJ/mol)
COC(=O)C1CCC(=O)O1 + methane (C) -> CC1CCC(=O)O1 + methyl formate (COC=O): 17.2 | 9.0
CC(N)(O)C(=O)O -> CC(N)O + carbon dioxide (O=C=O): -16.4 | -64.0
O=C(S)C(=O)CF + chlorine (ClCl) -> O=C(S)C(=O)C(F)Cl + hydrogen chloride (Cl): -110.5 | -107.8
CC(=O)NC1CCCCC1C(N)=O + water (O) -> CC(=O)NC1CCCCC1C(=O)O + ammonia (N): 10.7 | 8.9
CC(O)C(O)c1ccc([N+](=O)[O-])cc1 + nitric acid (O[N+](=O)[O-]) -> CC(O)C(O)c1ccc([N+](=O)[O-])c([N+](=O)[O-])c1 + water (O): -79.7 | -72.4
CN(C)c1cc2cccc(C(C)(C)C)c2[nH]1 + chlorine (ClCl) -> CN(C)c1cc2cc(Cl)cc(C(C)(C)C)c2[nH]1 + hydrogen chloride (Cl): -126.3 | -124.5
Cc1nc(CP(C)C)ns1 + chlorine (ClCl) -> Cc1nc(C(Cl)P(C)C)ns1 + hydrogen chloride (Cl): -108.1 | -105.9
CC(=O)Nc1cccc(NC(=O)CF)c1 + water (O) -> acetic acid (CC(=O)O) + Nc1cccc(NC(=O)CF)c1: 6.0 | -0.1
CC(C)(C)CC(=O)Nc1cccc(O)c1 + nitric acid (O[N+](=O)[O-]) -> CC(C)(C)CC(=O)Nc1cc(O)cc([N+](=O)[O-])c1 + water (O): -126.6 | -119.8
CC(C)c1cnccc1C(F)(F)F + chlorine (ClCl) -> CC(C)c1cncc(Cl)c1C(F)(F)F + hydrogen chloride (Cl): -90.8 | -87.5
C=CCC(=O)OC + 1,3-butadiene (C=CC=C) -> COC(=O)CC1CC=CCC1: -170.8 | -107.7
N#CC(Cc1ccc(Cl)cc1)C1CO1 + chlorine (ClCl) -> N#CC(Cl)(Cc1ccc(Cl)cc1)C1CO1 + hydrogen chloride (Cl): -106.3 | -102.1